## Isomers, computed (gas phase, 298.15 K, ±0.3 kcal/mol)

### C4H8BClO3

isomer: relative enthalpy (kcal/mol)
- OB(O)/C=C/[C@H](O)CCl: 0.0
- OB(O)/C=C\[C@H](O)CCl: 0.4

### C9H10F3N3O4S

- CN(c1csc(C(=O)OC/C=N/O)n1)[C@H](O)C(F)(F)F: 0.0
- CN(c1csc(C(=O)OC/C=N\O)n1)[C@H](O)C(F)(F)F: 0.0

### C16H29N3O2S3

- CN(C)[C@]1(C[C@H]2SS[C@H](/C=N\O)[C@@H]2O[C@H]2CCCCN2)CCSC1: 0.0
- CN(C)[C@]1(C[C@H]2SS[C@@H](/C=N/O)[C@H]2O[C@@H]2CCCCN2)CCSC1: 2.3
- CN(C)[C@]1(C[C@H]2SS[C@H](/C=N/O)[C@H]2O[C@H]2CCCCN2)CCSC1: 4.6